Conformers, computed (isolated molecules, atoms numbered as in the SMILES, hydrogens last, from a machine-learned potential, ±0.4 kJ/mol)

**CC(C)CC[C@H](Cl)[S@@](C)=O**

conformer	shape	energy above the lowest (kJ/mol)
1	C1-C2-C4-C5 -179°; C2-C4-C5-C6 -56°; C4-C5-C6-Cl7 -63°; C5-C6-S8-C9 -171°	0.0
2	C1-C2-C4-C5 63°; C2-C4-C5-C6 178°; C4-C5-C6-Cl7 -68°; C5-C6-S8-C9 -169°	0.6
3	C1-C2-C4-C5 -61°; C2-C4-C5-C6 -176°; C4-C5-C6-Cl7 -68°; C5-C6-S8-C9 -169°	3.5
4	C1-C2-C4-C5 -64°; C2-C4-C5-C6 177°; C4-C5-C6-Cl7 60°; C5-C6-S8-C9 -165°	4.7
5	C1-C2-C4-C5 56°; C2-C4-C5-C6 53°; C4-C5-C6-Cl7 -173°; C5-C6-S8-C9 -176°	6.8

**C=Cc1cccc2nc(C(=O)O)cnc12**

conformer	shape	energy above the lowest (kJ/mol)
1	C1-C2-C3-C4 -20°; N8-C9-C10-O11 180°; C9-C10-O12-H22 0°; hydrogen bond O12-H···N8 2.02 Å	0.0
2	C1-C2-C3-C4 180°; N8-C9-C10-O11 -180°; C9-C10-O12-H22 0°; hydrogen bond O12-H···N8 2.02 Å	4.8
3	C1-C2-C3-C4 1°; N8-C9-C10-O11 -179°; C9-C10-O12-H22 -180°	11.8

**CNS(=O)(=O)c1cccc(Cc2ccccc2)c1**

conformer	shape	energy above the lowest (kJ/mol)
1	C1-N2-S3-O4 178°; N2-S3-C6-C7 94°; C9-C10-C11-C12 -124°; C10-C11-C12-C13 -109°	0.0
2	C1-N2-S3-O4 -178°; N2-S3-C6-C7 -93°; C9-C10-C11-C12 118°; C10-C11-C12-C13 -74°	0.2
3	C1-N2-S3-O4 51°; N2-S3-C6-C7 -86°; C9-C10-C11-C12 -67°; C10-C11-C12-C13 -63°	2.9
4	C1-N2-S3-O4 176°; N2-S3-C6-C7 -94°; C9-C10-C11-C12 49°; C10-C11-C12-C13 -115°	3.2
5	C1-N2-S3-O4 -31°; N2-S3-C6-C7 -112°; C9-C10-C11-C12 -54°; C10-C11-C12-C13 -57°	6.3

**OC[C@H]1CN(F)CCO1**

conformer	shape	energy above the lowest (kJ/mol)
1	H10-O1-C2-C3 -55°; O1-C2-C3-C4 -61°; C2 on C3 equatorial; F6 on N5 equatorial	0.0
2	H10-O1-C2-C3 -56°; O1-C2-C3-C4 -61°; C2 on C3 equatorial; F6 on N5 axial	3.0
3	H10-O1-C2-C3 178°; O1-C2-C3-C4 62°; C2 on C3 equatorial; F6 on N5 equatorial	7.8
4	H10-O1-C2-C3 75°; O1-C2-C3-C4 63°; C2 on C3 equatorial; F6 on N5 equatorial	8.2
5	H10-O1-C2-C3 -165°; O1-C2-C3-C4 -50°; C2 on C3 equatorial; F6 on N5 equatorial	11.6